Computed heats of reaction (gas phase, 298.15 K, machine-learned potential, ±4 kJ/mol):

reaction: type | reaction enthalpy (kJ/mol) | Gibbs energy of reaction (kJ/mol)
- Cc1ccc(CC(=O)C=CC2CO2)cc1 + chlorine (ClCl) ⇌ Cc1ccc(C(Cl)C(=O)C=CC2CO2)cc1 + hydrogen chloride (Cl): chlorination of a saturated carbon | -113 | -110
- Cc1ccc(CC(=O)C=CC2CO2)cc1 + methane (C) ⇌ C=CC(=O)Cc1ccc(C)cc1 + methyloxirane (CC1CO1): exchange of groups with methane | 23 | 13
- CN(C)C(NC(=O)c1ccccc1)C(N)=O + nitric acid (O[N+](=O)[O-]) ⇌ CN(C)C(NC(=O)c1cccc([N+](=O)[O-])c1)C(N)=O + water (O): nitration of the aromatic ring with nitric acid | -125 | -119
- CN(C)C(NC(=O)c1ccccc1)C(N)=O + nitric acid (O[N+](=O)[O-]) ⇌ CN(C)C(NC(=O)c1ccc([N+](=O)[O-])cc1)C(N)=O + water (O): nitration of the aromatic ring with nitric acid | -124 | -118